Isomers of C6H10O, computed (isolated molecules, 298.15 K, from a machine-learned potential, ±1.4 kJ/mol)

isomer: enthalpy above the lowest of these (kJ/mol)
CC[C@H]1C=COC1: 0
C=C[C@H]1CCOC1: 21
CC(C)[C@H]1CC1=O: 66
C#CC[C@H](C)CO: 91
C=CCOCC=C: 96
CC#CCOCC: 121
C#CCCOCC: 126
C#CCOCCC: 141